**Calculated heats of reaction (gas phase, 298.15 K, ±3 kJ/mol)**

reaction                                                                                                            type                                             heat of reaction (kJ/mol)
NCc1cccc(C(=O)CC(F)(F)F)c1 + chlorine (ClCl) -> NCc1cc(C(=O)CC(F)(F)F)ccc1Cl + hydrogen chloride (Cl)               chlorination of the aromatic ring                -123.6
NCc1cccc(C(=O)CC(F)(F)F)c1 + chlorine (ClCl) -> NCc1cccc(C(=O)C(Cl)C(F)(F)F)c1 + hydrogen chloride (Cl)             chlorination of a saturated carbon               -91.3
NCc1cccc(C(=O)CCO)c1 + nitric acid (O[N+](=O)[O-]) -> NCc1ccc([N+](=O)[O-])c(C(=O)CCO)c1 + water (O)                nitration of the aromatic ring with nitric acid  -105.0
NCc1cccc(C(=O)CCO)c1 -> C=CC(=O)c1cccc(CN)c1 + water (O)                                                            loss of water                                    48.1
NCc1cccc(C(=O)CCc2ccccc2)c1 + nitric acid (O[N+](=O)[O-]) -> NCc1cccc(C(=O)CCc2cccc([N+](=O)[O-])c2)c1 + water (O)  nitration of the aromatic ring with nitric acid  -133.5
NCc1cccc(C(=O)CCc2ccccc2)c1 + methanol (CO) -> COC(O)(CCc1ccccc1)c1cccc(CN)c1                                       addition of methanol to the carbonyl group       -29.9
NCc1cccc(C(=O)CCl)c1 + water (O) -> NCc1cccc(C(O)(O)CCl)c1                                                          hydration of the carbonyl group                  -28.0
NCc1cccc(C(=O)CCl)c1 + methylamine (CN) -> CN=C(CCl)c1cccc(CN)c1 + water (O)                                        imine formation with methylamine                 -3.7
NCc1cccc(C(=O)CS)c1 + hydrogen ([H][H]) -> NCc1cccc(C(O)CS)c1                                                       hydrogenation of the C=O bond                    -62.0
NCc1cccc(C(=O)CS)c1 + methylamine (CN) -> CN=C(CS)c1cccc(CN)c1 + water (O)                                          imine formation with methylamine                 1.3
Nc1cccc(C(=O)CBr)c1 + ammonia (N) -> NCC(=O)c1cccc(N)c1 + hydrogen bromide (Br)                                     exchange of bromine for amino                    7.7
Nc1cccc(C(=O)CBr)c1 + methanol (CO) -> COC(O)(CBr)c1cccc(N)c1                                                       addition of methanol to the carbonyl group       -44.0